**Calculated isomers of C12H20O (gas phase, 298.15 K, ±1 kJ/mol)**

| isomer | relative enthalpy (kJ/mol) |
| --- | --- |
| C=CC/C=C/[C@@H](OC=C)C(C)(C)C | 0 |
| C=CC/C=C\[C@@H](OC=C)C(C)(C)C | 4 |